Conformers (calculated, isolated molecules, atoms numbered as in the SMILES, hydrogens last, ±0.1 kcal/mol)

**CC(=O)O[N@]1C[C@H]1CCO**

{"conformer": "1", "shape": "C1-C2-O4-N5 176°; C2-O4-N5-C6 145°; C6-C7-C8-C9 139°; C7-C8-C9-O10 57°; C8-C9-O10-H21 -91°; hydrogen bond O10-H···O3 1.98 Å", "relative_energy_kcal_per_mol": 0.00}
{"conformer": "2", "shape": "C1-C2-O4-N5 176°; C2-O4-N5-C6 154°; C6-C7-C8-C9 150°; C7-C8-C9-O10 -73°; C8-C9-O10-H21 69°; hydrogen bond O10-H···O3 1.92 Å", "relative_energy_kcal_per_mol": 0.09}
{"conformer": "3", "shape": "C1-C2-O4-N5 176°; C2-O4-N5-C6 153°; C6-C7-C8-C9 150°; C7-C8-C9-O10 -74°; C8-C9-O10-H21 69°; hydrogen bond O10-H···O3 1.92 Å", "relative_energy_kcal_per_mol": 0.10}
{"conformer": "4", "shape": "C1-C2-O4-N5 175°; C2-O4-N5-C6 167°; C6-C7-C8-C9 65°; C7-C8-C9-O10 73°; C8-C9-O10-H21 -61°; hydrogen bond O10-H···O3 2.08 Å", "relative_energy_kcal_per_mol": 1.53}
{"conformer": "5", "shape": "C1-C2-O4-N5 177°; C2-O4-N5-C6 167°; C6-C7-C8-C9 65°; C7-C8-C9-O10 73°; C8-C9-O10-H21 -61°; hydrogen bond O10-H···O3 2.07 Å", "relative_energy_kcal_per_mol": 1.58}

**CC(=O)O[N@]1C[C@@H]1F**

{"conformer": "1", "shape": "C1-C2-O4-N5 177°; C2-O4-N5-C6 148°", "relative_energy_kcal_per_mol": 0.00}
{"conformer": "2", "shape": "C1-C2-O4-N5 178°; C2-O4-N5-C6 148°", "relative_energy_kcal_per_mol": 0.03}
{"conformer": "3", "shape": "C1-C2-O4-N5 -3°; C2-O4-N5-C6 165°", "relative_energy_kcal_per_mol": 3.04}

**CC(=O)O[N@]1C[C@H]1N**

{"conformer": "1", "shape": "C1-C2-O4-N5 175°; C2-O4-N5-C6 143°; C6-C7-N8-H15 27°", "relative_energy_kcal_per_mol": 0.00}
{"conformer": "2", "shape": "C1-C2-O4-N5 174°; C2-O4-N5-C6 142°; C6-C7-N8-H15 26°", "relative_energy_kcal_per_mol": 0.01}
{"conformer": "3", "shape": "C1-C2-O4-N5 176°; C2-O4-N5-C6 143°; C6-C7-N8-H15 146°", "relative_energy_kcal_per_mol": 0.02}
{"conformer": "4", "shape": "C1-C2-O4-N5 -176°; C2-O4-N5-C6 -83°; C6-C7-N8-H15 28°", "relative_energy_kcal_per_mol": 1.04}
{"conformer": "5", "shape": "C1-C2-O4-N5 1°; C2-O4-N5-C6 -130°; C6-C7-N8-H15 151°", "relative_energy_kcal_per_mol": 2.82}

**CC(=O)O[N@]1C[C@@H]1N**

{"conformer": "1", "shape": "C1-C2-O4-N5 174°; C2-O4-N5-C6 149°; C6-C7-N8-H15 -24°", "relative_energy_kcal_per_mol": 0.00}
{"conformer": "2", "shape": "C1-C2-O4-N5 175°; C2-O4-N5-C6 148°; C6-C7-N8-H15 -146°", "relative_energy_kcal_per_mol": 0.02}
{"conformer": "3", "shape": "C1-C2-O4-N5 177°; C2-O4-N5-C6 141°; C6-C7-N8-H15 -166°", "relative_energy_kcal_per_mol": 0.87}
{"conformer": "4", "shape": "C1-C2-O4-N5 179°; C2-O4-N5-C6 141°; C6-C7-N8-H15 -165°", "relative_energy_kcal_per_mol": 0.90}
{"conformer": "5", "shape": "C1-C2-O4-N5 3°; C2-O4-N5-C6 180°; C6-C7-N8-H15 -33°", "relative_energy_kcal_per_mol": 2.04}

**CC(=O)O[N@]1C[C@H]1O**

{"conformer": "1", "shape": "C1-C2-O4-N5 175°; C2-O4-N5-C6 142°; C6-C7-O8-H15 139°", "relative_energy_kcal_per_mol": 0.00}
{"conformer": "2", "shape": "C1-C2-O4-N5 -174°; C2-O4-N5-C6 -85°; C6-C7-O8-H15 48°", "relative_energy_kcal_per_mol": 1.92}
{"conformer": "3", "shape": "C1-C2-O4-N5 -177°; C2-O4-N5-C6 -83°; C6-C7-O8-H15 46°", "relative_energy_kcal_per_mol": 1.97}
{"conformer": "4", "shape": "C1-C2-O4-N5 -1°; C2-O4-N5-C6 -147°; C6-C7-O8-H15 36°", "relative_energy_kcal_per_mol": 3.92}

**CC(=O)O[N@]1C[C@H]1c1ccc(C)cc1**

{"conformer": "1", "shape": "C1-C2-O4-N5 171°; C2-O4-N5-C6 150°; C6-C7-C8-C9 131°", "relative_energy_kcal_per_mol": 0.00}
{"conformer": "2", "shape": "C1-C2-O4-N5 177°; C2-O4-N5-C6 151°; C6-C7-C8-C9 -65°", "relative_energy_kcal_per_mol": 0.16}
{"conformer": "3", "shape": "C1-C2-O4-N5 -172°; C2-O4-N5-C6 -86°; C6-C7-C8-C9 -134°", "relative_energy_kcal_per_mol": 0.17}
{"conformer": "4", "shape": "C1-C2-O4-N5 -1°; C2-O4-N5-C6 174°; C6-C7-C8-C9 -142°", "relative_energy_kcal_per_mol": 1.22}